# Isomers, computed (gas phase, 298.15 K, machine-learned potential, ±1 kJ/mol)

## C13H18

isomer,enthalpy above the lowest of these (kJ/mol)
CC/C=C/c1cccc(C(C)C)c1,0
CC/C=C\c1cccc(C(C)C)c1,7

## C5H6F3NO

isomer,enthalpy above the lowest of these (kJ/mol)
C/C(=C\C(F)(F)F)C(N)=O,0
N#CCC[C@H](O)C(F)(F)F,24
NCC(=O)/C=C/C(F)(F)F,81
C=C[C@H](OC=N)C(F)(F)F,115
N=C(CC(F)(F)F)[C@H]1CO1,149
C#CC[C@](N)(O)C(F)(F)F,159
NCC=C=COC(F)(F)F,204
C=CC/C(=N\O)C(F)(F)F,230

## C10H15FN2

isomer,enthalpy above the lowest of these (kJ/mol)
F[C@H]1C[C@H](Cn2cccc2)CCN1,0
F[C@H]1C[C@@H](Cn2cccc2)CCN1,20

## C12H18N2S3

isomer,enthalpy above the lowest of these (kJ/mol)
c1nc(C[C@H]2CCCC[C@H]3SCC[C@@H]3S2)ns1,0
c1nc(C[C@H]2CCCC[C@@H]3SCC[C@@H]3S2)ns1,3
c1nc(C[C@H]2CCCC[C@H]3SCC[C@H]3S2)ns1,5
c1nc(C[C@H]2CCCC[C@@H]3SCC[C@H]3S2)ns1,6